# Conformers, calculated (isolated molecules, atoms numbered as in the SMILES, hydrogens last, from a machine-learned potential, ±0.4 kJ/mol)

## O=Cc1cnccc1C(F)(F)F

conformer	shape	ΔE (kJ/mol)
1	O1-C2-C3-C4 0°; C7-C8-C9-F10 0°	0.0
2	O1-C2-C3-C4 -180°; C7-C8-C9-F10 119°	7.5

## C=CCC(=O)/C=C/OC

conformer	shape	ΔE (kJ/mol)
1	C1-C2-C3-C4 116°; C2-C3-C4-O5 108°; C3-C4-C6-C7 -178°; C6-C7-O8-C9 1°	0.0
2	C1-C2-C3-C4 -130°; C2-C3-C4-O5 -6°; C3-C4-C6-C7 178°; C6-C7-O8-C9 0°	0.8
3	C1-C2-C3-C4 126°; C2-C3-C4-O5 95°; C3-C4-C6-C7 1°; C6-C7-O8-C9 0°	1.3
4	C1-C2-C3-C4 127°; C2-C3-C4-O5 6°; C3-C4-C6-C7 -1°; C6-C7-O8-C9 -1°	2.0
5	C1-C2-C3-C4 -7°; C2-C3-C4-O5 100°; C3-C4-C6-C7 4°; C6-C7-O8-C9 0°	4.5